**Vibrations (computed, gas phase, harmonic)**

OCc1c[nH]c(Cl)n1, C4H5ClN2O

Harmonic vibrations (cm^-1): 56, 127, 203, 270, 350, 393, 438, 494, 513, 653, 686, 746, 784, 970, 998, 1010, 1071, 1106, 1189, 1235, 1300, 1355, 1369, 1432, 1479, 1511, 1520, 1622, 3023, 3112, 3283, 3677, 3813
Zero-point energy: 249.9 kJ/mol
Entropy at 298.15 K (vibrations below 60 cm^-1 counted as 60): 362.9 J/(mol K)
Rotational constants (GHz): 4.233, 0.979, 0.822

OCc1nc(-c2ccccc2)c[nH]1, C10H10N2O

Harmonic vibrations (cm^-1): 22, 41, 92, 119, 178, 260, 291, 313, 356, 407, 416, 504, 524, 578, 626, 657, 687, 703, 709, 751, 758, 791, 857, 933, 956, 979, 989, 1006, 1007, 1017, 1048, 1077, 1097, 1104, 1116, 1171, 1198, 1199, 1251, 1314, 1332, 1357, 1362, 1383, 1414, 1477, 1492, 1511, 1521, 1588, 1601, 1632, 1659, 3063, 3111, 3174, 3183, 3193, 3205, 3213, 3280, 3666, 3834
Zero-point energy: 486.6 kJ/mol
Entropy at 298.15 K (vibrations below 60 cm^-1 counted as 60): 434.0 J/(mol K)
Rotational constants (GHz): 2.825, 0.375, 0.335

OCc1nc(C(F)(F)F)c[nH]1, C5H5F3N2O

Harmonic vibrations (cm^-1): 27, 45, 113, 132, 199, 238, 246, 324, 409, 414, 517, 556, 602, 616, 684, 706, 727, 759, 796, 976, 1007, 1050, 1091, 1110, 1151, 1191, 1196, 1210, 1248, 1283, 1378, 1401, 1448, 1486, 1524, 1607, 1625, 3038, 3079, 3296, 3664, 3874
Zero-point energy: 287.4 kJ/mol
Entropy at 298.15 K (vibrations below 60 cm^-1 counted as 60): 416.3 J/(mol K)
Rotational constants (GHz): 3.045, 0.569, 0.525